Relaxed molecules: computed positions (Å); atoms in the order of the SMILES, hydrogens last

## C=C(C)C(=C=O)CSC

atom x y z
C1 -1.295 -1.594 -0.864
C2 -0.617 -1.228 0.231
C3 -0.089 -2.237 1.208
C4 -0.357 0.184 0.539
C5 0.334 0.496 1.625
O6 0.936 0.798 2.573
C7 -0.849 1.325 -0.308
S8 0.036 1.551 -1.876
C9 1.646 2.007 -1.219
H10 -1.483 -2.640 -1.058
H11 -1.652 -0.881 -1.592
H12 -0.495 -2.068 2.207
H13 0.999 -2.173 1.284
H14 -0.350 -3.246 0.898
H15 -0.811 2.262 0.246
H16 -1.891 1.150 -0.582
H17 2.307 2.152 -2.068
H18 2.043 1.209 -0.594
H19 1.588 2.933 -0.650

## O/C=C/C=N\O

atom x y z
O1 0.833 1.566 -2.064
C2 0.635 1.255 -0.765
C3 0.069 0.136 -0.297
C4 -0.074 -0.062 1.129
N5 -0.579 -1.080 1.723
O6 -1.008 -2.044 0.793
H7 0.496 0.853 -2.613
H8 0.999 2.037 -0.112
H9 -0.288 -0.635 -0.964
H10 0.272 0.708 1.806
H11 -1.355 -2.731 1.364